Geometry (computed, gas phase, Å, at the energy minimum):

O=C(OCO)[C@@H]1CS[C@H]2C[C@@H]3O[C@@H](F)CC[C@@H]3[C@H]21, C12H17FO4S:

35
C12H17FO4S
H -3.275 -0.372 -2.398
H -0.048 -0.749 0.983
H 2.167 -0.658 0.190
C -2.342 0.158 -2.218
H -0.659 2.715 -0.716
C 2.325 0.643 1.920
O -0.598 -2.656 -0.725
H 2.077 1.060 -0.171
C 1.773 0.293 0.545
F 1.736 2.107 3.680
C -1.487 -0.511 -1.156
S -2.723 1.809 -1.555
C 0.247 0.241 0.628
C -1.264 1.845 -0.468
C -0.466 0.550 -0.705
H -0.420 0.881 2.634
H 3.412 0.609 1.952
H 0.177 -4.460 -0.305
H 1.953 -0.061 2.666
H 1.553 -2.938 -2.188
C 0.212 -3.773 -1.141
O -0.271 -1.811 -2.779
H 0.248 0.684 -1.521
C -0.274 1.294 1.635
C 1.854 2.040 2.296
H -1.791 0.237 -3.153
C -1.559 1.826 1.031
H 2.560 2.818 2.011
H -2.372 1.128 1.236
O 1.527 -3.409 -1.349
H -0.245 -4.200 -2.032
O 0.650 2.384 1.714
H -2.100 -0.808 -0.304
C -0.746 -1.714 -1.671
H -1.829 2.799 1.436

Rotational constants (GHz): 0.478, 0.297, 0.198

O=S(=O)(CCl)NCO, C2H6ClNO3S:

14
C2H6ClNO3S
Cl -0.160 -2.328 1.221
C 1.257 -1.567 0.507
N 0.059 0.842 0.424
H -1.817 -0.009 0.316
H 0.577 1.706 0.509
O 2.096 0.381 -0.907
S 0.841 -0.198 -0.555
C -1.385 0.988 0.269
H -1.736 1.577 1.111
H -1.575 1.087 -1.635
O -0.077 -0.674 -1.541
H 1.903 -1.188 1.291
H 1.780 -2.286 -0.118
O -1.763 1.669 -0.891

Rotational constants (GHz): 1.961, 1.194, 0.897

N#CCCC(=O)SCC1CCC1, C9H13NOS:

25
C9H13NOS
H 1.465 2.885 1.862
H 0.862 -0.643 2.450
C 1.287 0.823 0.931
H 3.067 -0.408 1.196
C -3.345 -1.033 -1.941
H -2.075 -2.611 -1.152
H -4.055 -1.043 -1.116
C 2.704 0.368 0.520
O -1.804 0.396 -0.143
H -3.245 0.001 -2.263
H 2.864 0.049 -0.507
H -0.549 0.311 1.953
H 3.211 2.457 0.112
C 3.219 1.760 0.948
C 0.367 -0.165 1.604
C -1.415 -0.723 -0.380
S -0.118 -1.523 0.512
H -1.284 -1.572 -2.317
N -4.295 -2.475 -3.908
H 0.777 1.286 0.086
H 4.182 1.815 1.449
C -1.993 -1.578 -1.488
H 2.113 1.539 2.822
C 1.946 1.912 1.810
C -3.888 -1.829 -3.040

Rotational constants (GHz): 2.304, 0.287, 0.283

CSc1ccc2cc(O)oc2c1, C9H8O2S:

20
C9H8O2S
H -0.784 3.711 -0.094
H 0.550 1.943 -1.879
H -0.117 4.630 1.268
C 0.023 -0.130 -1.758
S 1.285 2.798 0.755
C -0.332 -3.134 0.195
C 0.751 1.230 0.129
C 0.243 -1.050 0.445
H 0.889 0.242 2.049
C 0.653 0.144 1.000
C -0.081 -1.228 -0.903
O -0.550 -4.370 0.644
O 0.086 -2.235 1.127
C -0.314 3.632 0.883
H -0.967 3.101 1.570
C -0.457 -2.612 -1.045
H -0.346 -4.393 1.583
H -0.209 -0.221 -2.810
H -0.770 -3.141 -1.926
C 0.445 1.083 -1.233

Rotational constants (GHz): 2.455, 0.421, 0.379

O/N=C/c1nnnc2cc(C(F)(F)F)ccc12, C9H5F3N4O:

22
C9H5F3N4O
C 0.089 -2.547 -1.791
H -2.504 -2.965 -3.149
C -0.555 3.048 1.966
H 0.613 -3.408 -2.193
F 0.440 3.498 2.728
C -1.165 1.206 0.391
C 1.359 0.078 0.607
O -1.602 -3.250 -2.986
N 2.956 -1.505 0.120
H -2.142 1.663 0.323
N -1.123 -2.291 -2.105
F -0.895 4.030 1.122
C 0.394 -0.521 -0.216
N 2.620 -0.436 0.749
H 1.833 1.685 1.955
H -1.634 -0.389 -0.949
C -0.890 0.066 -0.317
N 2.082 -2.151 -0.696
C -0.184 1.799 1.219
C 0.854 -1.698 -0.872
F -1.610 2.836 2.761
C 1.065 1.253 1.333

Rotational constants (GHz): 0.883, 0.257, 0.206

O/N=C\c1nnnc2cc(C(F)(F)F)ccc12, C9H5F3N4O:

22
C9H5F3N4O
C -0.570 0.611 -0.647
N 1.017 0.063 3.165
N 0.871 -0.946 2.383
C -0.366 -1.784 -0.917
C 0.239 1.543 1.553
F -1.875 -3.107 -2.126
F -0.182 -4.110 -1.248
C 0.358 -0.777 1.125
C -0.582 -2.971 -1.811
H -1.194 -0.439 -2.391
N 0.402 3.671 0.302
C 0.004 0.486 0.639
C -0.055 2.968 1.265
F 0.086 -2.832 -2.963
H -0.852 1.585 -1.018
H 0.473 -2.890 0.724
C 0.180 -1.930 0.328
N 0.693 1.328 2.767
H 1.539 3.597 -1.162
C -0.754 -0.512 -1.407
H -0.666 3.510 1.974
O 1.236 2.934 -0.537

Rotational constants (GHz): 0.931, 0.279, 0.230